Reaction enthalpies from bond strengths (calculated, gas phase, 298.15 K, bond dissociation enthalpies in kJ/mol, machine-learned potential, ±2 kJ/mol)

CC(=O)Nc1ccnc(C(N)=O)n1 + water (O) -> hydroxylamine (NO) + CC(=O)Nc1ccnc(C=O)n1; broken N-C in CC(=O)Nc1ccnc(C(N)=O)n1 431.0, O-H in water (O) 496.4; formed N-O in hydroxylamine (NO) 265.9, C-H in CC(=O)Nc1ccnc(C=O)n1 385.3; ΔH 927.4 - 651.2 = 276.2 kJ/mol

CC(=O)Nc1ccnc(Cl)n1 + ammonia (N) -> NCl + CC(=O)Nc1ccncn1; broken Cl-C in CC(=O)Nc1ccnc(Cl)n1 391.6, N-H in ammonia (N) 448.6; formed Cl-N in NCl 256.4, C-H in CC(=O)Nc1ccncn1 455.5; ΔH 840.2 - 711.9 = 128.3 kJ/mol